Computed electron affinities of radicals (isolated molecules, 298.15 K, from a machine-learned potential, ±2 kJ/mol):

| radical | anion | electron affinity (kJ/mol) |
| --- | --- | --- |
| [CH2]C(=O)N=CC(F)F | [CH2-]C(=O)N=CC(F)F | 243.3 |
| CC(C)(C)C[N]CC=O | CC(C)(C)C[N-]CC=O | 140.4 |
| CC(C)(C)CN[CH]C=O | CC(C)(C)CN[CH-]C=O | 107.4 |
| [NH]CCOC(=O)CCO | [NH-]CCOC(=O)CCO | 117.0 |
| NCCOC(=O)[CH]CO | NCCOC(=O)[CH-]CO | 202.0 |
| NCCOC(=O)CC[O] | NCCOC(=O)CC[O-] | 248.4 |
| [NH]N1CC(Br)CC1=O | [NH-]N1CC(Br)CC1=O | 124.6 |
| C[N]c1cccnc1F | C[N-]c1cccnc1F | 197.4 |
| BrC1=NN=C[N]1 | Brc1nnc[n-]1 | 358.6 |
| CC#C[CH]C(=O)CCO | CC#C[CH-]C(=O)CCO | 219.6 |
| CC#CCC(=O)[CH]CO | CC#CCC(=O)[CH-]CO | 223.4 |
| CC#CCC(=O)CC[O] | CC#CCC(=O)CC[O-] | 236.2 |
| [CH2]C(=O)C(O)P(C)C | [CH2-]C(=O)C(O)P(C)C | 231.7 |
| CC(=O)[C](O)P(C)C | CC(=O)[C-](O)P(C)C | 177.3 |
| CC(=O)C([O])P(C)C | CC(=O)C([O-])P(C)C | 234.1 |